**Calculated conformers (gas phase, atoms numbered as in the SMILES, hydrogens last, from a machine-learned potential, ±0.4 kJ/mol)**

O=C(O)C[C@H]1CC[C@@H](C2CC2)C1=O:

conformer	shape	relative energy (kJ/mol)
1	O1-C2-O3-H14 -1°; O1-C2-C4-C5 -3°; C2-C4-C5-C6 -62°; C7-C8-C9-C10 -92°	0.0
2	O1-C2-O3-H14 1°; O1-C2-C4-C5 11°; C2-C4-C5-C6 72°; C7-C8-C9-C10 -163°	2.4
3	O1-C2-O3-H14 1°; O1-C2-C4-C5 11°; C2-C4-C5-C6 72°; C7-C8-C9-C10 -50°	3.2
4	O1-C2-O3-H14 -2°; O1-C2-C4-C5 -11°; C2-C4-C5-C6 -59°; C7-C8-C9-C10 -84°	4.0
5	O1-C2-O3-H14 -1°; O1-C2-C4-C5 -7°; C2-C4-C5-C6 -58°; C7-C8-C9-C10 -28°	4.9

C[C@H](CC1CC1)OC(=O)C[S@@](C)=O:

conformer	shape	relative energy (kJ/mol)
1	C1-C2-C3-C4 178°; C2-C3-C4-C5 -151°; C1-C2-O7-C8 -86°; C2-O7-C8-O9 2°; O7-C8-C10-S11 93°	0.0
2	C1-C2-C3-C4 68°; C2-C3-C4-C5 147°; C1-C2-O7-C8 -153°; C2-O7-C8-O9 -5°; O7-C8-C10-S11 -98°	0.9
3	C1-C2-C3-C4 70°; C2-C3-C4-C5 148°; C1-C2-O7-C8 -155°; C2-O7-C8-O9 2°; O7-C8-C10-S11 102°	1.5
4	C1-C2-C3-C4 68°; C2-C3-C4-C5 -90°; C1-C2-O7-C8 -150°; C2-O7-C8-O9 -5°; O7-C8-C10-S11 -97°	2.6
5	C1-C2-C3-C4 -58°; C2-C3-C4-C5 162°; C1-C2-O7-C8 -157°; C2-O7-C8-O9 3°; O7-C8-C10-S11 82°	3.6

CN(C)c1ccc([N+](=O)[O-])c2ccccc12:

conformer	shape	relative energy (kJ/mol)
1	C1-N2-C4-C5 -113°; C6-C7-N8-O9 147°	0.0
2	C1-N2-C4-C5 -19°; C6-C7-N8-O9 -34°	1.8
3	C1-N2-C4-C5 -106°; C6-C7-N8-O9 37°	23.8